**Calculated bonds broken and formed (gas phase, 298.15 K, bond dissociation enthalpies in kcal/mol, ±0.6 kcal/mol)**

CC(C)(C)CNC(=O)OCC=O + O → O=CCOO + CC(C)(C)CNC=O
Broken: O-C in CC(C)(C)CNC(=O)OCC=O 100.1, O-H in O 118.6
Formed: O-O in O=CCOO 45.5, C-H in CC(C)(C)CNC=O 94.0
ΔH = 218.7 - 139.5 = 79.2 kcal/mol